Calculated electron affinities of radicals (isolated molecules, 298.15 K, ±0.5 kcal/mol)

| radical | anion | electron affinity (kcal/mol) |
| --- | --- | --- |
| [NH]CCC1CCCC1 | [NH-]CCC1CCCC1 | 18.0 |
| [NH]CC1NCCCN1 | [NH-]CC1NCCCN1 | 22.7 |
| NCC1[N]CCCN1 | NCC1[N-]CCCN1 | 26.7 |